Distorted molecules: calculated positions (Å) and forces (eV/Å, ±0.009); atoms in the order of the SMILES, hydrogens last

CO/C=C(/C)C(C)(C)C

Energy above the relaxed shape: 6.114 eV

{"atoms": ["C", "O", "C", "C", "C", "C", "C", "C", "C", "H", "H", "H", "H", "H", "H", "H", "H", "H", "H", "H", "H", "H", "H", "H", "H"],
 "positions": [[0.618, 1.08, -3.053], [-0.261, 0.624, -1.945], [0.791, -0.189, -1.233], [0.567, -0.453, -0.081], [1.528, -1.696, 0.463], [-0.623, -0.088, 0.958], [-0.423, 1.477, 0.94], [-0.464, -0.522, 2.236], [-1.826, -0.383, 0.263], [1.279, 1.85, -2.83], [-0.288, 1.807, -3.611], [0.884, 0.292, -3.873], [1.709, -0.724, -1.739], [1.079, -2.406, 0.945], [2.285, -1.808, -0.102], [2.22, -1.115, 1.345], [0.48, 1.871, 1.283], [-1.342, 1.74, 1.58], [-0.572, 1.965, -0.067], [-0.431, -1.598, 2.388], [0.346, -0.227, 2.781], [-1.156, -0.028, 2.987], [-1.948, 0.019, -0.746], [-2.669, -0.058, 0.952], [-2.054, -1.571, 0.215]],
 "forces": [[-6.933, 1.13, -3.815], [5.846, -1.407, -1.116], [0.102, 1.877, -9.351], [-0.649, -6.603, 12.2], [-0.864, 10.133, 4.018], [5.045, 4.59, -7.435], [-4.315, 0.141, -0.474], [-1.601, -2.461, 6.052], [-5.002, -3.408, 0.267], [1.842, 0.533, 0.944], [2.586, -1.938, 0.769], [-0.164, 1.274, 2.057], [-2.279, 1.652, 0.016], [-2.593, -4.317, 2.042], [4.625, -1.919, -4.731], [-1.956, -1.457, -1.538], [1.432, 0.14, 1.169], [1.53, 0.677, -0.609], [-0.084, -0.937, 0.945], [-0.698, -0.23, -0.05], [3.196, 1.037, 0.46], [-0.459, -0.929, -1.201], [0.145, -0.015, 0.476], [0.47, -0.028, -1.026], [0.78, 2.464, -0.07]]}

C=C[C@H](N/C=C\O)C(C)(C)C

Energy above the relaxed shape: 2.164 eV

{"atoms": ["C", "C", "C", "N", "C", "C", "O", "C", "C", "C", "C", "H", "H", "H", "H", "H", "H", "H", "H", "H", "H", "H", "H", "H", "H", "H", "H", "H"],
 "positions": [[-0.137, 1.78, 2.301], [-0.602, 1.235, 1.14], [0.078, 0.254, 0.273], [0.379, 0.924, -1.014], [1.442, 1.902, -0.879], [2.555, 1.709, -1.564], [2.847, 0.662, -2.324], [-0.628, -1.103, 0.187], [0.072, -2.034, -0.667], [-1.931, -0.761, -0.697], [-0.972, -1.738, 1.437], [-0.685, 2.476, 2.883], [0.819, 1.478, 2.621], [-1.613, 1.576, 0.905], [1.075, 0.051, 0.792], [-0.425, 1.225, -1.383], [1.288, 2.759, -0.271], [3.355, 2.51, -1.564], [1.975, 0.21, -2.228], [-0.249, -3.013, -0.794], [1.141, -2.175, -0.183], [0.39, -1.699, -1.684], [-2.508, -1.825, -0.753], [-1.779, -0.423, -1.6], [-2.614, -0.26, -0.081], [-1.64, -1.064, 2.053], [-1.402, -2.647, 1.367], [-0.069, -1.794, 2.026]],
 "forces": [[-0.366, -1.274, -2.264], [-1.122, 1.385, 2.445], [2.346, -0.182, 1.49], [4.357, -2.465, 2.078], [-1.676, -0.682, -0.436], [2.374, 2.709, 0.263], [-1.386, -0.859, -0.103], [-3.021, 2.462, -4.312], [6.374, 0.119, -0.894], [-1.445, -6.259, 5.853], [0.218, 3.98, 3.231], [-0.432, 0.462, 0.263], [1.089, -0.155, 0.614], [0.175, -0.264, -0.508], [-0.871, 0.249, -0.814], [-3.415, 1.87, -1.823], [0.035, 0.596, 0.341], [-0.931, -1.179, 0.166], [0.623, -0.573, -0.525], [-1.375, -1.624, 0.163], [-1.572, -0.024, -0.705], [-0.744, 0.23, 0.707], [1.314, 2.214, -0.393], [0.894, 1.909, -4.529], [-0.968, 1.498, 0.452], [0.501, -0.777, -0.618], [-1.359, -2.976, -0.513], [0.385, -0.39, 0.372]]}

O=[N+]([O-])O[C@H]1CCC[C@H]1O

Energy above the relaxed shape: 0.330 eV

{"atoms": ["O", "N", "O", "O", "C", "C", "C", "C", "C", "O", "H", "H", "H", "H", "H", "H", "H", "H", "H"],
 "positions": [[-2.997, 1.493, 2.039], [-2.53, 0.821, 1.111], [-3.045, 0.405, 0.127], [-1.193, 0.489, 1.386], [-0.552, -0.247, 0.251], [-0.253, 0.599, -0.973], [1.088, 0.034, -1.504], [1.487, -1.094, -0.515], [0.789, -0.71, 0.767], [1.521, 0.393, 1.368], [-1.212, -1.128, -0.001], [-0.174, 1.647, -0.643], [-1.058, 0.545, -1.699], [1.01, -0.271, -2.498], [1.854, 0.852, -1.467], [1.104, -2.05, -0.878], [2.517, -1.151, -0.4], [0.688, -1.493, 1.497], [0.99, 0.726, 2.042]],
 "forces": [[0.42, -0.959, -1.777], [-0.052, 1.237, 3.063], [-0.32, -0.146, -0.768], [0.316, -0.685, -1.526], [-1.364, -0.362, 0.613], [-0.108, 0.454, 0.178], [0.751, 1.568, 1.876], [-1.759, 0.374, -0.764], [0.503, 0.863, 0.445], [0.875, -1.579, -2.308], [0.718, 0.884, 0.378], [0.127, -0.349, -0.226], [-0.019, -0.028, -0.038], [-0.082, -0.695, -1.546], [-0.61, -0.787, -0.043], [0.056, -0.002, 0.147], [1.842, -0.239, 0.312], [0.028, -0.482, 0.213], [-1.322, 0.932, 1.771]]}

O=C(O)C[C@H](NCCO)C(=O)O

Energy above the relaxed shape: 1.074 eV

{"atoms": ["O", "C", "O", "C", "C", "N", "C", "C", "O", "C", "O", "O", "H", "H", "H", "H", "H", "H", "H", "H", "H", "H", "H"],
 "positions": [[1.478, -1.984, -0.071], [2.195, -1.006, 0.095], [3.484, -0.921, 0.634], [1.79, 0.376, -0.255], [0.369, 0.442, -0.665], [-0.52, 0.084, 0.449], [-1.909, 0.642, 0.331], [-2.55, 0.475, 1.712], [-1.857, 1.119, 2.668], [0.109, -0.345, -1.971], [-0.86, -1.128, -2.057], [1.069, -0.211, -2.843], [3.712, -1.911, 0.813], [2.529, 0.691, -1.067], [1.972, 1.026, 0.558], [0.166, 1.433, -1.012], [-0.502, -0.944, 0.55], [-2.445, 0.132, -0.481], [-1.826, 1.613, 0.067], [-2.625, -0.59, 1.904], [-3.629, 0.922, 1.665], [-0.941, 0.963, 2.493], [0.729, -0.697, -3.67]],
 "forces": [[2.089, 1.003, 0.608], [0.025, -0.14, 0.473], [-1.251, -4.0, -0.266], [1.566, 0.018, -1.743], [-1.259, -0.57, -0.747], [0.114, 0.27, -0.548], [0.604, -3.993, 0.633], [-2.895, 0.105, -2.461], [0.332, 1.339, 1.84], [-2.88, -2.796, 2.798], [2.212, 2.123, -0.704], [-0.379, -0.708, -3.065], [-0.266, 2.467, -0.275], [-1.131, -0.255, 0.848], [0.185, 0.61, 0.977], [-0.27, 1.05, 0.319], [-0.35, 0.839, -0.246], [-0.2, -0.043, 0.39], [0.344, 3.266, -0.583], [-0.234, -0.377, 0.143], [1.8, -0.878, 0.18], [0.946, -0.166, -0.151], [0.901, 0.838, 1.578]]}